Conformers of C=C[C@@]1(NC)CCCC[C@@H](CC)[C@]1(O)OCF, computed (isolated molecules, atoms numbered as in the SMILES, hydrogens last, from a machine-learned potential, ±0.4 kJ/mol)

conformer	shape	ΔE (kJ/mol)
1	C1-C2-C3-N4 16°; C2-C3-N4-C5 64°; C9-C10-C11-C12 -72°; C10-C13-O14-H39 -47°; C10-C13-O15-C16 131°	0.00
2	C1-C2-C3-N4 -131°; C2-C3-N4-C5 61°; C9-C10-C11-C12 -73°; C10-C13-O14-H39 -44°; C10-C13-O15-C16 130°	5.65
3	C1-C2-C3-N4 -131°; C2-C3-N4-C5 67°; C9-C10-C11-C12 -78°; C10-C13-O14-H39 173°; C10-C13-O15-C16 -41°	12.47
4	C1-C2-C3-N4 -129°; C2-C3-N4-C5 62°; C9-C10-C11-C12 57°; C10-C13-O14-H39 167°; C10-C13-O15-C16 106°	15.69
5	C1-C2-C3-N4 -24°; C2-C3-N4-C5 -60°; C9-C10-C11-C12 -61°; C10-C13-O14-H39 -174°; C10-C13-O15-C16 97°	16.60